## Computed conformers of CS(=O)(=O)[C@@H]1C[C@@H](NC(F)F)[C@H]2CC[C@H]2N1 (isolated molecules, atoms numbered as in the SMILES, hydrogens last, ±0.4 kJ/mol)

| conformer | shape | relative energy (kJ/mol) |
| --- | --- | --- |
| 1 | C1-S2-C5-C6 -70°; C6-C7-N8-C9 -159°; C7-N8-C9-F10 -71°; S2 on C5 axial; N8 on C7 equatorial; C13 on C12 axial; C14 on C15 axial | 0.00 |
| 2 | C1-S2-C5-C6 -176°; C6-C7-N8-C9 -159°; C7-N8-C9-F10 -71°; S2 on C5 axial; N8 on C7 equatorial; C13 on C12 axial; C14 on C15 axial | 2.94 |
| 3 | C1-S2-C5-C6 -174°; C6-C7-N8-C9 -72°; C7-N8-C9-F10 -169°; S2 on C5 axial; N8 on C7 equatorial; C13 on C12 axial; C14 on C15 axial | 4.65 |
| 4 | C1-S2-C5-C6 -68°; C6-C7-N8-C9 -176°; C7-N8-C9-F10 62°; S2 on C5 axial; N8 on C7 equatorial; C13 on C12 axial; C14 on C15 axial | 6.64 |
| 5 | C1-S2-C5-C6 -171°; C6-C7-N8-C9 -176°; C7-N8-C9-F10 63°; S2 on C5 axial; N8 on C7 equatorial; C13 on C12 axial; C14 on C15 axial | 7.92 |